# Torsional energies of O=Cc1ccncn1 (computed, isolated molecules, the rest relaxed at each angle, atoms numbered as in the SMILES, hydrogens last, from a machine-learned potential, ±0.4 kJ/mol)

{"o1_c2_c3_c4_angle_degrees": -120, "energy_kj_per_mol": 29}
{"o1_c2_c3_c4_angle_degrees": -60, "energy_kj_per_mol": 19}
{"o1_c2_c3_c4_angle_degrees": 0, "energy_kj_per_mol": 0}
{"o1_c2_c3_c4_angle_degrees": 60, "energy_kj_per_mol": 19}
{"o1_c2_c3_c4_angle_degrees": 120, "energy_kj_per_mol": 29}
{"o1_c2_c3_c4_angle_degrees": 180, "energy_kj_per_mol": 18}